Reaction enthalpies from bond strengths (calculated, gas phase, 298.15 K, bond dissociation enthalpies in kJ/mol, ±2 kJ/mol):

COC(=O)N1CC(C)CC1=O + S -> COC(=O)N1CC(S)CC1=O + C
Broken: C-C in COC(=O)N1CC(C)CC1=O 370.1, S-H in S 380.5
Formed: C-S in COC(=O)N1CC(S)CC1=O 300.9, C-H in C 438.0
ΔH = 750.6 - 738.9 = 11.7 kJ/mol

O=C(c1cccc2nnoc12)N(C=NO)c1ccccc1 + O -> OC=NO + O=C(Nc1ccccc1)c1cccc2nnoc12
Broken: C-N in O=C(c1cccc2nnoc12)N(C=NO)c1ccccc1 357.6, O-H in O 496.4
Formed: C-O in OC=NO 466.2, N-H in O=C(Nc1ccccc1)c1cccc2nnoc12 412.6
ΔH = 854.0 - 878.8 = -24.8 kJ/mol

COCC(=O)OCBr + C -> COCBr + COCC=O
Broken: O-C in COCC(=O)OCBr 396.1, C-H in C 438.0
Formed: O-C in COCBr 353.0, C-H in COCC=O 371.7
ΔH = 834.1 - 724.7 = 109.4 kJ/mol